Proton affinity by substituent (calculated, isolated molecules, 298.15 K, machine-learned potential, ±2 kJ/mol)

substituent	molecule	product	proton affinity (kJ/mol)
trifluoromethyl	C=CCOC(=N)CC(F)(F)F	C=CCOC(=[NH2+])CC(F)(F)F	919.1
trifluoromethoxy	C=CCOC(=N)COC(F)(F)F	C=CCOC(=[NH2+])COC(F)(F)F	919.1
bromo	C=CCOC(=N)CBr	C=CCOC(=[NH2+])CBr	930.3
H	C=CCOC(C)=N	C=CCOC(C)=[NH2+]	947.3
2-furyl	C=CCOC(=N)Cc1ccco1	C=CCOC(=[NH2+])Cc1ccco1	955.1
isopropyl	C=CCOC(=N)CC(C)C	C=CCOC(=[NH2+])CC(C)C	959.8
4-aminophenyl	C=CCOC(=N)Cc1ccc(N)cc1	C=CCOC(=[NH2+])Cc1ccc(N)cc1	978.1